**Tautomeric equilibria, computed (isolated molecules, 298.15 K, machine-learned potential, ±1.7 kJ/mol)**

{"tautomer_a": "CC(=O)NNCC(=O)O", "tautomer_b": "CC(O)=NNC=C(O)O", "delta_h_a_to_b_kj_per_mol": 118, "delta_g_a_to_b_kj_per_mol": 123}
{"tautomer_a": "CC(=O)NNCC(=O)O", "tautomer_b": "C=C(O)NNC=C(O)O", "delta_h_a_to_b_kj_per_mol": 202, "delta_g_a_to_b_kj_per_mol": 206}
{"tautomer_a": "CC(=O)NNCC(=O)O", "tautomer_b": "CC(=O)NNC=C(O)O", "delta_h_a_to_b_kj_per_mol": 117, "delta_g_a_to_b_kj_per_mol": 117}
{"tautomer_a": "CC(=O)NNCC(=O)O", "tautomer_b": "CC(O)=NNCC(=O)O", "delta_h_a_to_b_kj_per_mol": 28, "delta_g_a_to_b_kj_per_mol": 33}